**Computed tautomers (gas phase, 298.15 K, machine-learned potential, ±0.5 kcal/mol)**

{"tautomer_a": "O=C(CCCO)CC1CCC1", "tautomer_b": "OCCC=C(O)CC1CCC1", "delta_h_a_to_b_kcal_per_mol": 8.8, "delta_g_a_to_b_kcal_per_mol": 8.9}
{"tautomer_a": "O=C(CCCO)CC1CCC1", "tautomer_b": "OCCCC(O)=CC1CCC1", "delta_h_a_to_b_kcal_per_mol": 10.6, "delta_g_a_to_b_kcal_per_mol": 10.5}
{"tautomer_a": "Cc1cccc(C(=O)NCBr)c1", "tautomer_b": "Cc1cccc(C(O)=NCBr)c1", "delta_h_a_to_b_kcal_per_mol": 11.7, "delta_g_a_to_b_kcal_per_mol": 11.9}